Reaction enthalpies from bond strengths (computed, gas phase, 298.15 K, bond dissociation enthalpies in kJ/mol, ±1.8 kJ/mol)

FCCC=S + F → FCC=S + CF
Broken: C-C in FCCC=S 299, F-H in F 570
Formed: C-F in FCC=S 378, C-H in CF 423
ΔH = 869 - 801 = 68 kJ/mol